Computed proton affinities (isolated molecules, 298.15 K, from a machine-learned potential, ±3 kJ/mol):

NNc1cccc2cc(SC3CCC4SCCC4C3)nnc12

| ion formed | atom | proton affinity (kJ/mol) |
| --- | --- | --- |
| NNc1cccc2cc(SC3CCC4SCCC4C3)n[nH+]c12 | N | 971.6 |
| NNc1cccc2cc(SC3CCC4SCCC4C3)[nH+]nc12 | N | 969.1 |
| [NH3+]Nc1cccc2cc(SC3CCC4SCCC4C3)nnc12 | N | 918.8 |
| N[NH2+]c1cccc2cc(SC3CCC4SCCC4C3)nnc12 | N | 905.5 |
| NNc1cccc2cc(SC3CCC4[SH+]CCC4C3)nnc12 | S | 876.5 |
| NNc1cccc2cc([SH+]C3CCC4SCCC4C3)nnc12 | S | 873.1 |

NNc1ccncc1

| ion formed | atom | proton affinity (kJ/mol) |
| --- | --- | --- |
| NNc1cc[nH+]cc1 | N | 994.6 |
| N[NH2+]c1ccncc1 | N | 846.4 |
| [NH3+]Nc1ccncc1 | N | 835.6 |